**Computed reaction enthalpies from bond strengths (gas phase, 298.15 K, bond dissociation enthalpies in kJ/mol, machine-learned potential, ±2 kJ/mol)**

C=C(CCl)COC=CCO + O → C=C(CCl)COO + C=CCO: ΔH 268.9 kJ/mol
  broken: O-C in C=C(CCl)COC=CCO 422.9, O-H in O 496.4
  formed: O-O in C=C(CCl)COO 185.3, C-H in C=CCO 465.1

C=C(CF)COC=CN(C)C + F → FF + C=C(C)COC=CN(C)C: ΔH 450.4 kJ/mol
  broken: F-C in C=C(CF)COC=CN(C)C 413.6, F-H in F 570.3
  formed: F-F in FF 160.4, C-H in C=C(C)COC=CN(C)C 373.1